Geometry of C[C@H]1[C@H](S(N)(=O)=O)[C@H]2N[C@@H]3S[C@]3(O)[C@@H](O)[C@@H]2CC[C@H]1[Si](C)(C)C, C14H28N2O4S2Si, calculated (gas phase, Å, at the energy minimum)

51
C[C@H]1[C@H](S(N)(=O)=O)[C@H]2N[C@@H]3S[C@]3(O)[C@@H](O)[C@@H]2CC[C@H]1[Si](C)(C)C
H -0.856 -1.041 3.677
H -3.260 -3.869 1.441
C -1.119 0.753 -1.655
H 3.556 -0.460 2.967
H 2.022 1.655 -4.501
C -1.210 -1.989 3.268
O 2.973 1.660 1.905
H -1.475 1.669 -1.175
H 0.692 -1.468 1.524
C -0.988 -0.628 0.526
C 1.510 0.089 0.351
S 1.927 0.680 2.000
H -4.235 -0.617 1.023
O 1.740 1.064 -3.797
H -1.040 0.340 1.039
H -1.630 -4.019 0.797
O 0.712 0.988 2.689
H 2.040 -0.974 3.483
C 2.089 3.219 -1.571
H 1.556 4.691 -3.810
N 2.598 -0.645 2.708
C -2.496 -3.359 0.851
C 1.233 3.126 -2.744
H 0.117 -3.050 -0.257
O 1.635 3.742 -3.938
H -3.466 0.206 2.381
Si -2.080 -1.708 1.633
H 2.453 -0.303 -0.038
H -1.890 -2.438 3.993
H 0.789 -0.113 -2.141
N 2.275 2.104 -0.777
C 1.088 1.288 -0.522
H -4.310 -1.322 2.634
C -3.668 -0.772 1.942
H -0.169 1.846 -3.677
H -1.585 0.718 -2.642
S 0.359 4.164 -1.553
C 0.492 -1.068 0.529
H 0.362 1.892 0.037
H 2.762 2.318 0.084
H -2.888 -3.235 -0.160
C 0.814 -2.228 -0.415
H 0.767 -1.955 -1.466
C -1.597 -0.464 -0.869
H -1.412 -1.367 -1.456
H 2.906 3.925 -1.584
H -0.355 -2.661 3.165
C 0.397 0.859 -1.842
H -2.684 -0.388 -0.782
C 0.728 1.741 -3.060
H 1.820 -2.596 -0.213

Rotational constants (GHz): 0.320, 0.151, 0.126